**Proton affinities (calculated, isolated molecules, 298.15 K, from a machine-learned potential, ±0.02 eV)**

CC(O)=CC1CO1

{"ion_formed": "CC(O)=CC1C[OH+]1", "atom": "O", "proton_affinity_ev": 8.704}

NC(=O)C=CC1CCC1

{"ion_formed": "NC(=[OH+])C=CC1CCC1", "atom": "O", "proton_affinity_ev": 9.315}

CS(=O)CC(=O)C=CO

{"ion_formed": "CS(=[OH+])CC(=O)C=CO", "atom": "O", "proton_affinity_ev": 9.225}
{"ion_formed": "CS(=O)CC(=[OH+])C=CO", "atom": "O", "proton_affinity_ev": 9.072}